**Enthalpies of isomers, calculated (gas phase, 298.15 K)**

C13H16O (±0.2 kcal/mol)

isomer,ΔH relative to the lowest isomer listed (kcal/mol)
C=CC/C=C\OCc1ccc(C)cc1,1.4
C=CC/C=C/OCc1ccc(C)cc1,0.0

C11H10N2O2S (±0.7 kcal/mol)

isomer,ΔH relative to the lowest isomer listed (kcal/mol)
CS(=O)(=O)c1cnc(-c2ccccc2)nc1,4.2
O=S(=O)(Nc1ccccn1)c1ccccc1,0.0
CS(=O)(=O)C[C@H](C#N)c1ccc(C#N)cc1,12.7
CS(=O)(=O)c1ccnc(-c2ccccc2)n1,4.1

C17H24N2O3S (±0.3 kcal/mol)

isomer,ΔH relative to the lowest isomer listed (kcal/mol)
C[C@H]1CC[C@H]2[C@H]1OCCC[C@]2(/C=C/c1cccnn1)S(C)(=O)=O,0.0
C[C@H]1CC[C@@H]2[C@H]1OCCC[C@]2(/C=C/c1cccnn1)S(C)(=O)=O,0.2
C[C@H]1CC[C@H]2[C@H]1OCCC[C@@]2(/C=C\c1cccnn1)S(C)(=O)=O,3.8
C[C@H]1CC[C@H]2[C@@H]1OCCC[C@@]2(/C=C\c1cccnn1)S(C)(=O)=O,3.8

C12H19FN2OSi (±0.3 kcal/mol)

isomer,ΔH relative to the lowest isomer listed (kcal/mol)
CNc1cc(/C=N\O)c(F)cc1C[Si](C)(C)C,2.1
CNc1cc(/C=N/O)c(F)cc1C[Si](C)(C)C,0.0

C7H10O3 (±0.5 kcal/mol)

isomer,ΔH relative to the lowest isomer listed (kcal/mol)
C/C=C/C(=O)CCC(=O)O,0.0
CC(=O)CC(=O)/C=C/CO,23.4
COC/C=C/C(=O)CC=O,41.0

C8H13NO3 (±0.5 kcal/mol)

isomer,ΔH relative to the lowest isomer listed (kcal/mol)
CN(C)[C@H](O)/C=C/C(=O)[C@@H]1CO1,63.0
CC#C[C@H](O)[C@H](O)CNC(C)=O,31.2
CC(=O)CC(=O)/C=C/[C@H](O)CN,23.3
CC[C@H](O)/C=C/C(=O)NC(C)=O,0.0